Conformers, calculated (gas phase, atoms numbered as in the SMILES, hydrogens last, from a machine-learned potential, ±0.1 kcal/mol)

**OC[C@]12CCNC[C@H]1c1nscc1CC2**

conformer,shape,relative energy (kcal/mol)
1,H16-O1-C2-C3 176°; O1-C2-C3-C4 -66°; C2 on C3 equatorial; C15 on C3 axial; C9 on C8 equatorial,0.00
2,H16-O1-C2-C3 -78°; O1-C2-C3-C4 -62°; C2 on C3 equatorial; C15 on C3 axial; C9 on C8 equatorial,0.89
3,H16-O1-C2-C3 -162°; O1-C2-C3-C4 176°; C2 on C3 equatorial; C15 on C3 axial; C9 on C8 equatorial,2.75
4,H16-O1-C2-C3 -178°; O1-C2-C3-C4 -178°; C2 on C3 axial; C15 on C3 equatorial; C9 on C8 axial,3.24
5,H16-O1-C2-C3 178°; O1-C2-C3-C4 -57°; C2 on C3 axial; C15 on C3 equatorial; C9 on C8 axial,4.06

**OC[C@]12CCOC[C@H]1CCOC2**

conformer,shape,relative energy (kcal/mol)
1,H13-O1-C2-C3 179°; O1-C2-C3-C4 -60°; C2 on C3 axial; C12 on C3 equatorial; C9 on C8 axial; C2 on C3 equatorial; C4 on C3 axial; C7 on C8 equatorial,0.00
2,H13-O1-C2-C3 -76°; O1-C2-C3-C4 -57°; C2 on C3 axial; C12 on C3 equatorial; C9 on C8 axial; C2 on C3 equatorial; C4 on C3 axial; C7 on C8 equatorial,0.45
3,H13-O1-C2-C3 -177°; O1-C2-C3-C4 58°; C2 on C3 axial; C12 on C3 equatorial; C9 on C8 axial; C2 on C3 equatorial; C4 on C3 axial; C7 on C8 equatorial,1.87
4,H13-O1-C2-C3 30°; O1-C2-C3-C4 39°; hydrogen bond O1-H···O6 1.81 Å,3.64
5,H13-O1-C2-C3 47°; O1-C2-C3-C4 177°; hydrogen bond O1-H···O11 2.08 Å,3.93

**OC[C@]12CCOC[C@@H]1CCOC2**

conformer,shape,relative energy (kcal/mol)
1,H13-O1-C2-C3 -166°; O1-C2-C3-C4 -52°; C2 on C3 axial; C12 on C3 equatorial; C9 on C8 equatorial; C2 on C3 axial; C4 on C3 equatorial; C7 on C8 equatorial,0.00
2,H13-O1-C2-C3 177°; O1-C2-C3-C4 67°; C2 on C3 axial; C12 on C3 equatorial; C9 on C8 equatorial; C2 on C3 axial; C4 on C3 equatorial; C7 on C8 equatorial,1.99
3,H13-O1-C2-C3 -82°; O1-C2-C3-C4 -65°,3.69
4,H13-O1-C2-C3 172°; O1-C2-C3-C4 167°; C2 on C3 axial; C12 on C3 equatorial; C9 on C8 equatorial; C2 on C3 axial; C4 on C3 equatorial; C7 on C8 equatorial,4.99
5,H13-O1-C2-C3 -175°; O1-C2-C3-C4 -57°,6.00

**OC[C@H]1[C@H]2OCN[C@H]2O[C@H]1B(O)O**

conformer,shape,relative energy (kcal/mol)
1,H14-O1-C2-C3 168°; O1-C2-C3-C4 -177°; O9-C10-B11-O12 -159°; C10-B11-O12-H24 179°; C10-B11-O13-H25 -2°; hydrogen bond O13-H···O9 2.22 Å,0.00
2,H14-O1-C2-C3 180°; O1-C2-C3-C4 160°; O9-C10-B11-O12 -23°; C10-B11-O12-H24 6°; C10-B11-O13-H25 -15°; hydrogen bond O12-H···O9 2.19 Å; hydrogen bond O13-H···O1 1.86 Å,0.27
3,H14-O1-C2-C3 169°; O1-C2-C3-C4 179°; O9-C10-B11-O12 22°; C10-B11-O12-H24 -177°; C10-B11-O13-H25 -175°,5.33
4,H14-O1-C2-C3 166°; O1-C2-C3-C4 177°; O9-C10-B11-O12 -148°; C10-B11-O12-H24 -175°; C10-B11-O13-H25 -177°,7.68